Reaction thermochemistry (calculated, gas phase, 298.15 K, from a machine-learned potential, ±3 kJ/mol)

| reaction | type | reaction enthalpy (kJ/mol) |
| --- | --- | --- |
| Fc1ccc2c(F)c[nH]c2c1 + ClCl -> Fc1ccc2c(F)c[nH]c2c1Cl + Cl | chlorination of the aromatic ring | -115 |
| Fc1ccc2c(F)c[nH]c2c1 + O[N+](=O)[O-] -> O=[N+]([O-])c1cc(F)cc2[nH]cc(F)c12 + O | nitration of the aromatic ring with nitric acid | -105 |
| Fc1ccc2c(F)c[nH]c2c1 + O[N+](=O)[O-] -> O=[N+]([O-])c1[nH]c2cc(F)ccc2c1F + O | nitration of the aromatic ring with nitric acid | -111 |
| Fc1ccc2c(F)c[nH]c2c1 + ClCl -> Fc1cc(Cl)c2c(F)c[nH]c2c1 + Cl | chlorination of the aromatic ring | -115 |
| C=CS(=O)(=O)CCCF + ClCl -> C=CS(=O)(=O)CCC(F)Cl + Cl | chlorination of a saturated carbon | -128 |
| C=CS(=O)(=O)CCCF + [H][H] -> CCS(=O)(=O)CCCF | hydrogenation of the C=C bond | -141 |
| C=CS(=O)(=O)CCCF + Br -> O=S(=O)(CCBr)CCCF | addition of hydrogen bromide to the C=C bond | -75 |
| C=CS(=O)(=O)CCCF + ClCl -> C=CS(=O)(=O)C(Cl)CCF + Cl | chlorination of a saturated carbon | -110 |
| C=CC1CC(C2CC2)CO1 + [H][H] -> CCC1CC(C2CC2)CO1 | hydrogenation of the C=C bond | -130 |
| C=CC1CC(C2CC2)CO1 + C -> C=C + CC1CC(C2CC2)CO1 | exchange of groups with methane | 18 |
| C=CC1CC(C2CC2)CO1 + [H][H] -> C=CC1CC(C(C)C)CO1 | opening of the three-membered ring with hydrogen | -157 |
| C=CC1CC(C2CC2)CO1 + Cl -> CC(Cl)C1CC(C2CC2)CO1 | addition of hydrogen chloride to the C=C bond | -79 |